Tautomers (calculated, isolated molecules, 298.15 K, ±0.4 kcal/mol)

| tautomer A | tautomer B | ΔH (A to B) (kcal/mol) | ΔG (A to B) (kcal/mol) |
| --- | --- | --- | --- |
| C=C(O)C=NOC(C)=O | CC(=O)C=NOC(C)=O | -6.6 | -7.7 |
| C=C(O)C=NOC(=C)O | CC(=O)C=NOC(C)=O | -30.9 | -32.6 |
| C=C(O)ON=CC(C)=O | CC(=O)C=NOC(C)=O | -22.6 | -23.7 |
| NCC1=CCC(=S)N1 | NCc1ccc(S)[nH]1 | -3.7 | -4.0 |
| NCC1=CCC(S)=N1 | NCc1ccc(S)[nH]1 | -11.7 | -11.6 |